## Computed reaction thermochemistry (isolated molecules, 298.15 K, ±0.6 kcal/mol)

| reaction | reaction enthalpy (kcal/mol) |
| --- | --- |
| CCCC(N)CF + chlorine (ClCl) → CC(Cl)CC(N)CF + hydrogen chloride (Cl) | -32.3 |
| CCCC(N)CF + chlorine (ClCl) → CCCC(N)(Cl)CF + hydrogen chloride (Cl) | -34.4 |
| CCCC(N)CF + methane (C) → CCCCN + CCF | 5.9 |
| CCCC(N)CF + methane (C) → CC(N)CF + propane (CCC) | 2.3 |
| CCCC(N)O → CCCC(N)=O + hydrogen ([H][H]) | 0.6 |
| CCCC(N)O + methane (C) → butane (CCCC) + NCO | 7.0 |
| CCCC(N)O + chlorine (ClCl) → CCC(Cl)C(N)O + hydrogen chloride (Cl) | -32.7 |
| CCCC(N)O → CCC=CN + water (O) | 11.8 |
| CCCC(N)O + chlorine (ClCl) → NC(O)CCCCl + hydrogen chloride (Cl) | -29.2 |
| CN(C)C(N)CCCO → CN(C)C(N)CCC=O + hydrogen ([H][H]) | 18.3 |
| CN(C)C(N)CCCO + methane (C) → CC(N)N(C)C + 1-propanol (CCCO) | 5.5 |
| CN(C)C(N)CCCO + chlorine (ClCl) → CN(CCl)C(N)CCCO + hydrogen chloride (Cl) | -32.7 |
| CN(C)C(N)CCCO + methane (C) → 1-butanol (CCCCO) + CN(C)CN | 7.8 |
| CN(C)C(N)CCCO + chlorine (ClCl) → CN(C)C(N)C(Cl)CCO + hydrogen chloride (Cl) | -30.7 |
| CN(C)C(N)CCCO → C=CCC(N)N(C)C + water (O) | 11.2 |
| CN(C)C(N)CCCl + methane (C) → CCCCl + CN(C)CN | 5.3 |
| CN(C)C(N)CCCl + chlorine (ClCl) → CN(CCl)C(N)CCCl + hydrogen chloride (Cl) | -33.5 |
| CN(C)C(N)CCCl + chlorine (ClCl) → CN(C)C(N)(Cl)CCCl + hydrogen chloride (Cl) | -37.5 |
| CN(C)C(N)CCCl + water (O) → CN(C)C(N)CCO + hydrogen chloride (Cl) | 4.3 |
| CN(C)C(N)CCCl → C=CC(N)N(C)C + hydrogen chloride (Cl) | 15.6 |
| CN(C)C(N)CCCl + methane (C) → CCC(N)N(C)C + chloromethane (CCl) | 5.4 |
| CN(C)C(N)Cc1ccco1 + chlorine (ClCl) → CN(C)C(N)Cc1occc1Cl + hydrogen chloride (Cl) | -26.9 |
| CN(C)C(N)Cc1ccco1 + chlorine (ClCl) → CN(C)C(N)C(Cl)c1ccco1 + hydrogen chloride (Cl) | -28.3 |
| CN(C)C(N)Cc1ccco1 + nitric acid (O[N+](=O)[O-]) → CN(C)C(N)Cc1cc([N+](=O)[O-])co1 + water (O) | -27.0 |
| CN(C)C(N)Cc1ccco1 + nitric acid (O[N+](=O)[O-]) → CN(C)C(N)Cc1occc1[N+](=O)[O-] + water (O) | -29.0 |
| CN(C)C(N)Cc1ccco1 + methane (C) → CC(N)N(C)C + 2-methylfuran (Cc1ccco1) | 3.2 |
| CN(C)C(N)Cc1ccco1 + chlorine (ClCl) → CN(CCl)C(N)Cc1ccco1 + hydrogen chloride (Cl) | -33.3 |
| CN(C)C(N)Cc1ccco1 + methane (C) → 2-ethylfuran (CCc1ccco1) + CN(C)CN | 5.7 |
| CN(C)C(N)Cc1ccco1 + chlorine (ClCl) → CN(C)C(N)Cc1cc(Cl)co1 + hydrogen chloride (Cl) | -25.4 |
| CN(C)C(N)Cc1ccncc1 + nitric acid (O[N+](=O)[O-]) → CN(C)C(N)Cc1ccnc([N+](=O)[O-])c1 + water (O) | -29.7 |
| CN(C)C(N)Cc1ccncc1 + chlorine (ClCl) → CN(C)C(N)Cc1ccnc(Cl)c1 + hydrogen chloride (Cl) | -31.9 |
| CN(C)C(N)Cc1ccncc1 + chlorine (ClCl) → CN(C)C(N)Cc1ccncc1Cl + hydrogen chloride (Cl) | -28.9 |
| CN(C)C(N)Cc1ccncc1 + methane (C) → CCc1ccncc1 + CN(C)CN | 4.9 |
| CN(C)C(N)Cc1ccncc1 + chlorine (ClCl) → CN(CCl)C(N)Cc1ccncc1 + hydrogen chloride (Cl) | -35.2 |
| CN(C)C(N)Cc1ccncc1 + chlorine (ClCl) → CN(C)C(N)(Cl)Cc1ccncc1 + hydrogen chloride (Cl) | -35.8 |
| CN(C)C(N)Cc1ccncc1 + methane (C) → CC(N)N(C)C + Cc1ccncc1 | 2.5 |
| CN(C)C(N)Cc1ccncc1 + nitric acid (O[N+](=O)[O-]) → CN(C)C(N)Cc1ccncc1[N+](=O)[O-] + water (O) | -28.0 |